Relaxed molecules, calculated positions (Å). Atoms in the order of the SMILES, hydrogens last

11
C2H4ClNO3
C -0.189 1.438 0.723
C -0.383 0.024 0.247
Cl -0.698 -1.071 1.623
O 0.823 -0.340 -0.396
N 0.712 -1.500 -1.227
O 1.775 -1.854 -1.637
O -0.387 -1.945 -1.414
H 0.660 1.493 1.399
H -0.013 2.087 -0.133
H -1.083 1.763 1.247
H -1.220 -0.096 -0.431

Bonds of each atom but hydrogen, with their lengths:
C1: C2 1.505, H8 1.087, H9 1.089, H10 1.086
C2: C1 1.505, Cl3 1.787, O4 1.414, H11 1.084
Cl3: C2 1.787
O4: C2 1.414, N5 1.431
N5: O4 1.431, O6 1.193, O7 1.200
O6: N5 1.193
O7: N5 1.200

Double bond: N5=O6

C2 [C@H]: H11, Cl3, O4 anticlockwise seen from C1

SMILES: C[C@H](Cl)O[N+](=O)[O-]

22
C9H10O3
C 3.239 -0.409 1.698
C 2.075 0.508 1.907
O 1.623 0.851 2.963
O 1.579 0.922 0.707
C 0.396 1.707 0.771
O -0.740 0.918 0.913
C -1.166 0.207 -0.181
C -2.415 -0.395 -0.046
C -2.940 -1.134 -1.095
C -2.226 -1.277 -2.283
C -0.982 -0.678 -2.404
C -0.437 0.064 -1.356
H 3.620 -0.734 2.658
H 4.015 0.108 1.139
H 2.920 -1.266 1.108
H 0.375 2.271 -0.159
H 0.427 2.351 1.642
H -2.954 -0.269 0.881
H -3.911 -1.595 -0.987
H -2.636 -1.853 -3.099
H -0.413 -0.789 -3.317
H 0.547 0.492 -1.458

Bonds of each atom but hydrogen, with their lengths:
C1: C2 1.496, H13 1.083, H14 1.087, H15 1.088
C2: C1 1.496, O3 1.199, O4 1.363
O3: C2 1.199
O4: C2 1.363, C5 1.421
C5: O4 1.421, O6 1.390, H16 1.088, H17 1.084
O6: C5 1.390, C7 1.373
C7: O6 1.373, C8 1.393, C12 1.390
C8: C7 1.393, C9 1.386, H18 1.080
C9: C8 1.386, C10 1.393, H19 1.080
C10: C9 1.393, C11 1.386, H20 1.080
C11: C10 1.386, C12 1.395, H21 1.082
C12: C7 1.390, C11 1.395, H22 1.078

Double bond: C2=O3
Aromatic bonds: C7:C8, C7:C12, C8:C9, C9:C10, C10:C11, C11:C12

SMILES: CC(=O)OCOc1ccccc1